Computed forces (±0.00018 hartree/bohr), one bond to hydrogen stretched or pressed. Atoms in the order of the SMILES, hydrogens last

| molecule | bond | relaxed length (bohr) | length (bohr) | force on H, away from its neighbour (hartree/bohr) | energy above the relaxed shape (hartree) |
| --- | --- | --- | --- | --- | --- |
| C=CCO/C=C\Cl | C3–H11 | 2.059 | 1.812 | 0.1236 | 0.0133 |